Enthalpies of isomers (computed, gas phase, 298.15 K)

**C6H14OSi (±0.18 kcal/mol)**

isomer	ΔH relative to the lowest isomer listed (kcal/mol)
C[Si](C)(C)/C=C\CO	1.9
C[Si](C)(C)/C=C/CO	0.0

**C6H8N2S2 (±0.5 kcal/mol)**

isomer	ΔH relative to the lowest isomer listed (kcal/mol)
CSc1nc2c([nH]1)S[C@H]2C	29.5
CSc1ccnnc1SC	21.3
CSc1ccc(SC)nn1	17.9
CS[C@H]1CCc2nnsc21	17.9
CC[C@H]1CSc2snnc21	14.7
CSCSc1ccncn1	0.0